Relaxed molecules: calculated positions (bohr); atoms in the order of the SMILES, hydrogens last

# C=CCN[C@@H](C(=O)O)c1ccc(C(F)(F)F)cc1

30
C=CCN[C@@H](C(=O)O)c1ccc(C(F)(F)F)cc1
C 1.921 5.704 -3.448
C 3.920 4.228 -3.041
C 4.300 2.707 -0.675
N 4.202 -0.027 -1.052
C 1.831 -0.913 -2.074
C 2.256 -3.501 -3.235
O 4.293 -4.436 -3.607
O 0.073 -4.606 -3.905
C -0.211 -0.970 -0.068
C -2.649 -0.166 -0.616
C -4.525 -0.238 1.222
C -3.946 -1.118 3.624
C -5.955 -1.275 5.614
F -6.842 -3.637 5.862
F -7.935 0.202 5.091
F -5.082 -0.589 7.888
C -1.506 -1.920 4.196
C 0.356 -1.839 2.354
H 0.464 5.911 -2.027
H 1.696 6.753 -5.186
H 5.355 4.036 -4.494
H 6.135 3.137 0.161
H 2.859 3.219 0.710
H 5.645 -0.660 -2.136
H 1.127 0.261 -3.641
H 0.513 -6.199 -4.681
H -3.090 0.528 -2.490
H -6.415 0.402 0.794
H -1.065 -2.588 6.075
H 2.270 -2.411 2.778

Double bonds: C1=C2, C6=O7
Aromatic bonds: C9:C10, C9:C18, C10:C11, C11:C12, C12:C17, C17:C18

C5 [C@@H]: H25, C6, C9 clockwise seen from N4

# CO[C@@H]1O[C@H]1C(F)F

14
CO[C@@H]1O[C@H]1C(F)F
C 4.092 1.003 2.240
O 1.488 0.359 2.411
C 0.493 -0.202 0.104
O -0.244 1.879 -1.444
C -2.160 0.346 -0.312
C -3.732 -1.150 -2.137
F -5.264 -2.720 -0.810
F -2.255 -2.592 -3.645
H 4.341 2.710 1.113
H 4.746 1.333 4.153
H 5.171 -0.544 1.400
H 1.440 -1.696 -0.932
H -3.214 1.237 1.200
H -4.901 0.040 -3.344

# CS(=O)(=O)C/C=C/[N+](=O)[O-]

17
CS(=O)(=O)C/C=C/[N+](=O)[O-]
C 2.831 2.961 -0.359
S 3.717 -0.231 0.026
O 3.967 -0.728 2.675
O 5.743 -0.769 -1.679
C 1.026 -1.966 -1.065
C -1.227 -1.554 0.564
C -3.374 -0.628 -0.341
N -5.543 -0.225 1.309
O -5.348 -0.729 3.552
O -7.435 0.618 0.279
H 4.431 4.055 0.325
H 2.508 3.341 -2.350
H 1.165 3.350 0.775
H 1.683 -3.918 -0.958
H 0.708 -1.474 -3.036
H -1.086 -2.001 2.554
H -3.768 -0.107 -2.271

Double bonds: S2=O3, S2=O4, C6=C7, N8=O9

C6=C7 E: C5 and N8 on opposite sides

# CS[C@@H](CC=O)CNC(C)=O

24
CS[C@@H](CC=O)CNC(C)=O
C 4.282 1.821 4.224
S 5.012 2.598 0.989
C 2.408 1.121 -0.673
C 2.203 -1.704 -0.143
C 1.197 -3.235 -2.317
O 0.661 -2.407 -4.377
C -0.056 2.543 -0.142
N -2.233 1.431 -1.365
C -3.806 -0.179 -0.130
C -5.856 -1.354 -1.724
O -3.600 -0.644 2.121
H 5.771 2.672 5.356
H 2.477 2.602 4.815
H 4.299 -0.211 4.532
H 2.911 1.370 -2.659
H 4.062 -2.500 0.296
H 1.001 -2.084 1.494
H 0.996 -5.275 -1.925
H -0.458 2.527 1.873
H 0.152 4.497 -0.749
H -2.282 1.421 -3.264
H -7.678 -0.834 -0.928
H -5.779 -0.776 -3.695
H -5.682 -3.401 -1.610

Double bonds: C5=O6, C9=O11

C3 [C@@H]: H15, C4, C7 clockwise seen from S2

# C=C/C=C(\C(=O)c1cccs1)c1ccccc1

29
C=C/C=C(\C(=O)c1cccs1)c1ccccc1
C -7.994 -3.183 -0.345
C -6.183 -1.434 -0.070
C -3.614 -2.108 0.600
C -1.654 -0.502 0.879
C -2.056 2.292 0.602
O -3.657 3.417 1.819
C -0.468 3.640 -1.235
C 1.246 2.706 -2.953
C 2.339 4.628 -4.455
C 1.434 6.975 -3.837
S -0.742 6.871 -1.463
C 0.919 -1.384 1.501
C 1.843 -3.688 0.593
C 4.256 -4.504 1.228
C 5.791 -3.028 2.768
C 4.898 -0.726 3.669
C 2.485 0.092 3.033
H -7.597 -5.168 -0.060
H -9.901 -2.664 -0.854
H -6.625 0.543 -0.336
H -3.258 -4.109 0.878
H 1.698 0.724 -3.110
H 3.726 4.300 -5.911
H 1.946 8.760 -4.670
H 0.680 -4.821 -0.649
H 4.945 -6.285 0.502
H 7.671 -3.659 3.253
H 6.075 0.434 4.868
H 1.800 1.881 3.753

Double bonds: C1=C2, C3=C4, C5=O6
Aromatic bonds: C7:C8, C7:S11, C8:C9, C9:C10, C10:S11, C12:C13, C12:C17, C13:C14, C14:C15, C15:C16, C16:C17

C3=C4 Z: C2 and C5 on the same side

# CS[C@@H]1C=C1C(F)F

14
CS[C@@H]1C=C1C(F)F
C 1.626 4.015 -0.343
S 1.854 1.712 -2.846
C 1.704 -1.102 -0.982
C 0.238 -3.333 -1.941
C -0.774 -2.127 -0.072
C -2.848 -1.798 1.757
F -1.953 -2.074 4.145
F -3.791 0.583 1.581
H 3.173 3.790 0.992
H -0.179 3.848 0.625
H 1.764 5.868 -1.219
H 3.390 -1.435 0.141
H 0.190 -4.819 -3.320
H -4.390 -3.127 1.483

Double bond: C4=C5

# COCC[C@@H](N=O)c1ccc(C(F)(F)F)cc1

29
COCC[C@@H](N=O)c1ccc(C(F)(F)F)cc1
C -1.019 0.679 6.621
O -1.969 -1.028 4.808
C -3.396 0.230 2.943
C -4.256 -1.693 1.012
C -2.027 -3.144 -0.132
N -3.144 -4.754 -2.175
O -3.386 -6.932 -1.560
C -0.081 -1.430 -1.284
C 2.274 -1.168 -0.135
C 4.069 0.466 -1.132
C 3.517 1.835 -3.303
C 5.408 3.678 -4.328
F 5.225 3.929 -6.835
F 5.084 5.989 -3.336
F 7.782 2.987 -3.810
C 1.180 1.576 -4.479
C -0.612 -0.050 -3.468
H 0.242 2.063 5.742
H 0.027 -0.412 8.008
H -2.555 1.689 7.567
H -2.243 1.698 2.042
H -5.039 1.153 3.802
H -5.286 -0.723 -0.491
H -5.537 -3.046 1.891
H -1.191 -4.379 1.286
H 2.690 -2.239 1.555
H 5.894 0.662 -0.236
H 0.771 2.631 -6.180
H -2.421 -0.268 -4.389

Double bond: N6=O7
Aromatic bonds: C8:C9, C8:C17, C9:C10, C10:C11, C11:C16, C16:C17

C5 [C@@H]: H25, N6, C8 clockwise seen from C4

# C=C[C@@H](C[C@H](C=C)C(C)(C)C)C(=O)O

34
C=C[C@@H](C[C@H](C=C)C(C)(C)C)C(=O)O
C -4.798 -2.812 3.288
C -2.491 -3.612 2.678
C -1.509 -3.686 0.026
C 0.718 -1.838 -0.356
C -0.069 0.938 -0.105
C -1.854 1.595 -2.209
C -4.223 2.384 -1.884
C 2.224 2.768 0.048
C 1.243 5.472 0.312
C 3.906 2.601 -2.294
C 3.808 2.163 2.389
C -0.535 -6.292 -0.602
O 0.466 -7.723 0.854
O -0.812 -6.833 -3.080
H -6.115 -2.182 1.856
H -5.423 -2.773 5.232
H -1.199 -4.251 4.132
H -3.007 -3.212 -1.304
H 1.522 -2.164 -2.229
H 2.171 -2.313 1.027
H -1.099 1.151 1.677
H -1.146 1.350 -4.121
H -5.434 2.810 -3.474
H -5.003 2.632 -0.010
H -0.002 5.645 1.948
H 0.185 6.060 -1.353
H 2.822 6.773 0.568
H 4.723 0.723 -2.516
H 5.463 3.941 -2.130
H 2.868 3.064 -4.013
H 5.255 3.610 2.646
H 4.770 0.351 2.238
H 2.634 2.133 4.086
H -0.058 -8.475 -3.327

Double bonds: C1=C2, C6=C7, C12=O13

C3 [C@@H]: H18, C4, C12 clockwise seen from C2
C5 [C@H]: H21, C6, C8 anticlockwise seen from C4